Enthalpies of homolysis (computed, isolated molecules, 298.15 K, some bonds left out, from a machine-learned potential, ±0.5 kcal/mol)

**CN(C)c1ncccc1C(N)=O**

bond	radicals formed	enthalpy of homolysis (kcal/mol)
C-H	CN(C)c1nc[c]cc1C(N)=O + hydrogen atom ([H])	114.2
C-H	CN(C)c1ncc[c]c1C(N)=O + hydrogen atom ([H])	113.4
C-H	CN(C)c1n[c]ccc1C(N)=O + hydrogen atom ([H])	107.4
C-N	CN(C)c1ncccc1[C]=O + amino radical ([NH2])	99.2
C-C	CN(C)c1[c]cccn1 + N[C]=O	98.1
C-H	[CH2]N(C)c1ncccc1C(N)=O + hydrogen atom ([H])	93.7
C-N	C[N]C + NC(=O)c1[c]nccc1	92.8
C-N	methyl radical ([CH3]) + C[N]c1ncccc1C(N)=O	69.6

**CN(C)c1cnon1**

bond	radicals formed	enthalpy of homolysis (kcal/mol)
C-H	CN(C)c1[c]non1 + hydrogen atom ([H])	118.2
C-N	C[N]C + [c]1cnon1	104.8
C-H	[CH2]N(C)c1cnon1 + hydrogen atom ([H])	92.6
C-N	methyl radical ([CH3]) + C[N]c1cnon1	74.7

**OB(O)C1CCCOC1**

bond	radicals formed	enthalpy of homolysis (kcal/mol)
B-O	hydroxyl radical ([OH]) + O[B]C1CCCOC1	150.6
O-H	[O]B(O)C1CCCOC1 + hydrogen atom ([H])	115.4
C-B	O[B]O + [CH]1CCCOC1	101.5
C-H	OB(O)C1C[CH]COC1 + hydrogen atom ([H])	100.1
C-H	OB(O)C1CC[CH]OC1 + hydrogen atom ([H])	96.9
C-H	OB(O)C1[CH]OCCC1 + hydrogen atom ([H])	96.7
C-H	OB(O)[C]1CCCOC1 + hydrogen atom ([H])	95.3
C-H	OB(O)C1[CH]CCOC1 + hydrogen atom ([H])	94.9

**COc1ccc(C=CN(C)C)cc1**

bond	radicals formed	enthalpy of homolysis (kcal/mol)
C-C	COc1cc[c]cc1 + [CH]=CN(C)C	118.2
C-H	COc1c[c]c(C=CN(C)C)cc1 + hydrogen atom ([H])	112.5
C-H	COc1[c]cc(C=CN(C)C)cc1 + hydrogen atom ([H])	112.2
C-H	COc1ccc(C=[C]N(C)C)cc1 + hydrogen atom ([H])	105.8
C-H	COc1ccc([C]=CN(C)C)cc1 + hydrogen atom ([H])	104.9
C-O	methoxy radical (C[O]) + CN(C)C=Cc1cc[c]cc1	101.5
C-H	[CH2]Oc1ccc(C=CN(C)C)cc1 + hydrogen atom ([H])	97.2
C-N	[CH]=Cc1ccc(OC)cc1 + C[N]C	95.3
C-H	[CH2]N(C)C=Cc1ccc(OC)cc1 + hydrogen atom ([H])	90.3
C-N	C[N]C=Cc1ccc(OC)cc1 + methyl radical ([CH3])	62.6
C-O	methyl radical ([CH3]) + CN(C)C=Cc1ccc([O])cc1	57.4

**O=CC1C=CCC1**

bond	radicals formed	enthalpy of homolysis (kcal/mol)
C-H	O=CC1[C]=CCC1 + hydrogen atom ([H])	114.4
C-H	O=CC1C=[C]CC1 + hydrogen atom ([H])	113.7
C-H	O=CC1[CH]CC=C1 + hydrogen atom ([H])	96.6
C-H	O=[C]C1C=CCC1 + hydrogen atom ([H])	88.8
C-H	O=CC1C=C[CH]C1 + hydrogen atom ([H])	84.0
C-H	O=C[C]1C=CCC1 + hydrogen atom ([H])	75.0
C-C	formyl radical ([CH]=O) + [CH]1C=CCC1	67.4

**C=CCC(=O)c1cccc(N(C)C)c1**

bond	radicals formed	enthalpy of homolysis (kcal/mol)
C-H	C=CCC(=O)c1[c]ccc(N(C)C)c1 + hydrogen atom ([H])	112.8
C-H	C=CCC(=O)c1c[c]cc(N(C)C)c1 + hydrogen atom ([H])	112.4
C-H	C=CCC(=O)c1cc[c]c(N(C)C)c1 + hydrogen atom ([H])	111.3
C-H	[CH]=CCC(=O)c1cccc(N(C)C)c1 + hydrogen atom ([H])	111.0
C-H	C=CCC(=O)c1[c]c(N(C)C)ccc1 + hydrogen atom ([H])	110.8
C-H	C=[C]CC(=O)c1cccc(N(C)C)c1 + hydrogen atom ([H])	107.9
C-C	C=CC[C]=O + CN(C)c1c[c]ccc1	98.2
C-N	C=CCC(=O)c1c[c]ccc1 + C[N]C	95.3
C-C	vinyl radical ([CH]=C) + [CH2]C(=O)c1cccc(N(C)C)c1	94.4
C-H	[CH2]N(C)c1cccc(C(=O)CC=C)c1 + hydrogen atom ([H])	90.6
C-H	C=C[CH]C(=O)c1cccc(N(C)C)c1 + hydrogen atom ([H])	80.7
C-N	C=CCC(=O)c1cccc([N]C)c1 + methyl radical ([CH3])	70.5
C-C	allyl radical ([CH2]C=C) + CN(C)c1cccc([C]=O)c1	69.0